Distorted molecules, calculated positions (Å) and forces (meV/Å, ±9). Atoms in the order of the SMILES, hydrogens last

CC(C)(C)COC(=N)CCC#N:

Energy above the relaxed shape: 234 meV

C1: at (2.498, -0.033, -0.114); force (-40, 52, -18)
C2: at (1.465, -1.127, -0.372); force (645, -355, -415)
C3: at (0.920, -1.009, -1.793); force (-15, 59, -19)
C4: at (2.174, -2.509, -0.236); force (-4285, 420, 3822)
C5: at (0.332, -1.027, 0.635); force (140, -272, 56)
O6: at (-0.317, 0.243, 0.478); force (79, -32, -55)
C7: at (-1.350, 0.482, 1.301); force (-37, -10, 34)
N8: at (-1.719, -0.369, 2.168); force (-7, 18, -1)
C9: at (-1.940, 1.837, 1.022); force (26, 5, -9)
C10: at (-2.349, 1.971, -0.450); force (-23, -14, 13)
C11: at (-2.943, 3.279, -0.719); force (-18, 47, -14)
N12: at (-3.412, 4.319, -0.905); force (19, -41, 12)
H13: at (2.062, 0.956, -0.240); force (11, 37, 4)
H14: at (2.895, -0.106, 0.900); force (3, -1, 6)
H15: at (3.331, -0.132, -0.810); force (-5, 20, 2)
H16: at (0.172, -1.779, -1.988); force (1, -2, 3)
H17: at (1.727, -1.130, -2.517); force (-19, 11, 9)
H18: at (0.461, -0.036, -1.957); force (-24, 28, -27)
H19: at (1.388, -3.298, -0.354); force (792, 416, -193)
H20: at (2.504, -2.610, 0.830); force (112, 2, -930)
H21: at (2.932, -2.629, -0.883); force (2633, -379, -2258)
H22: at (0.703, -1.106, 1.658); force (-14, -3, 0)
H23: at (-0.405, -1.818, 0.484); force (-4, 5, 5)
H24: at (-2.513, -0.012, 2.689); force (13, -8, -13)
H25: at (-1.196, 2.599, 1.256); force (-13, -6, -2)
H26: at (-2.801, 1.997, 1.668); force (11, -6, -6)
H27: at (-1.481, 1.838, -1.091); force (6, 1, -7)
H28: at (-3.075, 1.201, -0.714); force (9, 9, 1)

CC(=O)O[C@H]1C(=O)OC[C@@H]1C(C)(C)C:

Energy above the relaxed shape: 1201 meV

C1: at (3.469, -1.265, 1.376); force (538, 195, -388)
C2: at (2.056, -0.805, 1.549); force (12312, 6409, -10901)
O3: at (1.346, -1.217, 2.216); force (-13066, -7689, 12406)
O4: at (1.791, 0.223, 0.708); force (11, 1202, -1113)
C5: at (0.519, 0.834, 0.829); force (300, -133, -55)
C6: at (0.707, 2.305, 1.174); force (-75, -84, -32)
O7: at (1.538, 2.785, 1.881); force (28, 52, 46)
O8: at (-0.243, 3.025, 0.539); force (0, 53, -10)
C9: at (-1.073, 2.161, -0.259); force (2, -45, 14)
C10: at (-0.271, 0.872, -0.467); force (-67, 43, 38)
C11: at (-1.104, -0.367, -0.841); force (34, 46, 2)
C12: at (-1.931, -0.031, -2.082); force (-29, 1, 4)
C13: at (-2.037, -0.806, 0.287); force (-18, -24, 2)
C14: at (-0.162, -1.524, -1.174); force (-36, -20, 2)
H15: at (3.658, -2.108, 2.031); force (-22, -7, 10)
H16: at (3.639, -1.545, 0.338); force (58, -4, 26)
H17: at (4.143, -0.444, 1.612); force (34, -48, -23)
H18: at (-0.037, 0.360, 1.639); force (-61, 39, 4)
H19: at (-2.002, 1.985, 0.283); force (2, 6, -9)
H20: at (-1.292, 2.687, -1.182); force (-5, 16, -19)
H21: at (0.447, 1.054, -1.273); force (9, -12, 16)
H22: at (-2.471, -0.913, -2.424); force (-6, -6, -4)
H23: at (-2.667, 0.749, -1.878); force (6, -8, 3)
H24: at (-1.292, 0.310, -2.898); force (17, 4, -10)
H25: at (-1.481, -1.129, 1.168); force (-16, 4, -10)
H26: at (-2.731, -0.019, 0.583); force (10, -4, 2)
H27: at (-2.634, -1.655, -0.050); force (10, 9, 6)
H28: at (0.552, -1.240, -1.947); force (13, 3, -4)
H29: at (-0.736, -2.377, -1.538); force (2, 3, 2)
H30: at (0.392, -1.850, -0.295); force (13, -1, -5)